Isomers, computed (isolated molecules, 298.15 K)

**C9H20N2O2S (±0.6 kcal/mol)**

isomer	relative enthalpy (kcal/mol)
CC(C)[C@@]1(S(N)(=O)=O)CCC[C@H](N)C1	0.0
CS(=O)(=O)[C@@H]1CCCC[C@@H](CCN)N1	15.6
CC(C)(C)N1CCN(S(C)(=O)=O)CC1	17.2
CN[C@@H]1CCCC[C@@H](S(C)(=O)=O)NC1	26.3
C[C@@H](CO)[C@]1(O)CCSCC[C@@H]1NN	35.9

**C14H27N3O3 (±0.3 kcal/mol)**

isomer	relative enthalpy (kcal/mol)
CO[C@@H]1C[C@@H](C)[C@H](NN)O[C@@H]2[C@H]1C[C@@]1(NO)C[C@H](C)[C@@H]21	0.0
CO[C@@H]1C[C@@H](C)[C@H](NN)O[C@@H]2[C@H]1C[C@]1(NO)C[C@H](C)[C@H]21	3.9
CO[C@@H]1C[C@@H](C)[C@@H](NN)O[C@H]2[C@H]1C[C@@]1(NO)C[C@@H](C)[C@H]21	23.1
CO[C@@H]1C[C@H](C)[C@@H](NN)O[C@H]2[C@H]1C[C@]1(NO)C[C@@H](C)[C@@H]21	32.1